Conformers, computed (isolated molecules, atoms numbered as in the SMILES, hydrogens last, from a machine-learned potential, ±0.1 kcal/mol)

CSCC(=O)Nc1cccc(Br)c1

| conformer | shape | energy above the lowest (kcal/mol) |
| --- | --- | --- |
| 1 | C1-S2-C3-C4 68°; S2-C3-C4-O5 -156°; C3-C4-N6-C7 179°; C4-N6-C7-C8 0° | 0.00 |
| 2 | C1-S2-C3-C4 -156°; S2-C3-C4-O5 -148°; C3-C4-N6-C7 176°; C4-N6-C7-C8 0° | 2.65 |
| 3 | C1-S2-C3-C4 159°; S2-C3-C4-O5 150°; C3-C4-N6-C7 -178°; C4-N6-C7-C8 -177° | 2.76 |

CSCC(=O)Nc1cccc(C(=O)O)c1

| conformer | shape | energy above the lowest (kcal/mol) |
| --- | --- | --- |
| 1 | C1-S2-C3-C4 68°; S2-C3-C4-O5 -155°; C3-C4-N6-C7 179°; C4-N6-C7-C8 -4°; C10-C11-C12-O13 -180° | 0.00 |
| 2 | C1-S2-C3-C4 -68°; S2-C3-C4-O5 154°; C3-C4-N6-C7 -177°; C4-N6-C7-C8 2°; C10-C11-C12-O13 180° | 0.01 |
| 3 | C1-S2-C3-C4 68°; S2-C3-C4-O5 -154°; C3-C4-N6-C7 178°; C4-N6-C7-C8 -1°; C10-C11-C12-O13 2° | 0.26 |

CSCC(=O)Nc1cccc(C(F)(F)F)c1

| conformer | shape | energy above the lowest (kcal/mol) |
| --- | --- | --- |
| 1 | C1-S2-C3-C4 69°; S2-C3-C4-O5 -155°; C3-C4-N6-C7 178°; C4-N6-C7-C8 -3°; C10-C11-C12-F13 -83° | 0.00 |
| 2 | C1-S2-C3-C4 68°; S2-C3-C4-O5 -154°; C3-C4-N6-C7 178°; C4-N6-C7-C8 -3°; C10-C11-C12-F13 -61° | 0.01 |
| 3 | C1-S2-C3-C4 -68°; S2-C3-C4-O5 154°; C3-C4-N6-C7 -178°; C4-N6-C7-C8 -177°; C10-C11-C12-F13 -151° | 0.27 |
| 4 | C1-S2-C3-C4 -157°; S2-C3-C4-O5 -150°; C3-C4-N6-C7 178°; C4-N6-C7-C8 -3°; C10-C11-C12-F13 47° | 2.63 |
| 5 | C1-S2-C3-C4 -162°; S2-C3-C4-O5 -146°; C3-C4-N6-C7 179°; C4-N6-C7-C8 180°; C10-C11-C12-F13 -79° | 2.96 |